Bond dissociation enthalpies of N#Cc1nc([N+](=O)[O-])co1 (computed, gas phase, 298.15 K, machine-learned potential, ±0.5 kcal/mol):

bond	radicals formed	bond dissociation enthalpy (kcal/mol)
C-N	N#Cc1n[c]co1 + O=[N+][O-]	71.6
C-H	N#Cc1nc([N+](=O)[O-])[c]o1 + [H] (hydrogen atom)	124.7
C-C	[C]#N + O=[N+]([O-])c1co[c]n1	132.0